Calculated effects of one substituent (isolated molecules, 298.15 K, ±0.6 kcal/mol)

**Bond dissociation enthalpy**

| substituent | molecule | product | bond dissociation enthalpy (kcal/mol) |
| --- | --- | --- | --- |
| 4-methoxyphenyl | C=CCC(=O)C(O)c1ccc(OC)cc1 | C=CCC(=O)[C](O)c1ccc(OC)cc1 + [H] | 74.5 |
| 4-chlorophenyl | C=CCC(=O)C(O)c1ccc(Cl)cc1 | C=CCC(=O)[C](O)c1ccc(Cl)cc1 + [H] | 75.5 |
| carboxy | C=CCC(=O)C(O)C(=O)O | C=CCC(=O)[C](O)C(=O)O + [H] | 77.0 |
| dimethylamino | C=CCC(=O)C(O)N(C)C | C=CCC(=O)[C](O)N(C)C + [H] | 78.1 |
| H | C=CCC(=O)CO | C=CCC(=O)[CH]O + [H] | 80.7 |
| phenoxy | C=CCC(=O)C(O)Oc1ccccc1 | C=CCC(=O)[C](O)Oc1ccccc1 + [H] | 81.6 |
| propargyl | C#CCC(O)C(=O)CC=C | C#CC[C](O)C(=O)CC=C + [H] | 81.7 |

**Deprotonation enthalpy**

| substituent | molecule | product | deprotonation enthalpy (kcal/mol) |
| --- | --- | --- | --- |
| nitro | O=C(NCCc1ccccc1)OC[N+](=O)[O-] | O=C(NCCc1ccccc1)O[CH-][N+](=O)[O-] | 350.5 |
| formyl | O=CCOC(=O)NCCc1ccccc1 | O=C[CH-]OC(=O)NCCc1ccccc1 | 352.5 |
| acetyl | CC(=O)COC(=O)NCCc1ccccc1 | CC(=O)[CH-]OC(=O)NCCc1ccccc1 | 357.3 |
| carboxy | O=C(O)COC(=O)NCCc1ccccc1 | O=C(O)[CH-]OC(=O)NCCc1ccccc1 | 360.1 |
| methylsulfonyl | CS(=O)(=O)COC(=O)NCCc1ccccc1 | CS(=O)(=O)[CH-]OC(=O)NCCc1ccccc1 | 362.5 |
| methoxycarbonyl | COC(=O)COC(=O)NCCc1ccccc1 | COC(=O)[CH-]OC(=O)NCCc1ccccc1 | 364.5 |
| cyano | N#CCOC(=O)NCCc1ccccc1 | N#C[CH-]OC(=O)NCCc1ccccc1 | 365.4 |

**Esterification with methanol with CO**

| substituent | molecule | product | reaction enthalpy (kcal/mol) |
| --- | --- | --- | --- |
| chloro | O=C(O)N(Cl)c1ccc(F)cc1 | COC(=O)N(Cl)c1ccc(F)cc1 + O | -5.1 |
| trifluoromethyl | O=C(O)N(c1ccc(F)cc1)C(F)(F)F | COC(=O)N(c1ccc(F)cc1)C(F)(F)F + O | -5.1 |
| H | O=C(O)Nc1ccc(F)cc1 | COC(=O)Nc1ccc(F)cc1 + O | -4.5 |
| 2-hydroxyethyl | O=C(O)N(CCO)c1ccc(F)cc1 | COC(=O)N(CCO)c1ccc(F)cc1 + O | -4.5 |
| cyclopropyl | O=C(O)N(c1ccc(F)cc1)C1CC1 | COC(=O)N(c1ccc(F)cc1)C1CC1 + O | -4.4 |
| tert-butyl | CC(C)(C)N(C(=O)O)c1ccc(F)cc1 | COC(=O)N(c1ccc(F)cc1)C(C)(C)C + O | -4.2 |
| ethyl | CCN(C(=O)O)c1ccc(F)cc1 | CCN(C(=O)OC)c1ccc(F)cc1 + O | -3.6 |
| oxiranyl | O=C(O)N(c1ccc(F)cc1)C1CO1 | COC(=O)N(c1ccc(F)cc1)C1CO1 + O | -3.6 |